Reaction thermochemistry (computed, isolated molecules, 298.15 K, from a machine-learned potential, ±0.03 eV)

reaction	heat of reaction (eV)
COCC=C(C)OC + 1,3-butadiene (C=CC=C) = COCC1CC=CCC1(C)OC	-1.588
COCC=C(C)OC + hydrogen chloride (Cl) = COCCC(C)(Cl)OC	-0.670
CC(C=[N+]=[N-])CCN + chlorine (ClCl) = [N-]=[N+]=CC(CCl)CCN + hydrogen chloride (Cl)	-1.237
CC(C=[N+]=[N-])CCN + chlorine (ClCl) = CC(Cl)(C=[N+]=[N-])CCN + hydrogen chloride (Cl)	-1.368
N#CN1CCC(N)CC1 + chlorine (ClCl) = N#CN1CCC(N)(Cl)CC1 + hydrogen chloride (Cl)	-1.603
N#CN1CCC(N)CC1 + chlorine (ClCl) = N#CN1CCC(N)C(Cl)C1 + hydrogen chloride (Cl)	-1.346
[O-][N+]#CCO = O=CC#[N+][O-] + hydrogen ([H][H])	0.838
[O-][N+]#CCO + methane (C) = CC#[N+][O-] + methanol (CO)	0.058